Calculated tautomeric equilibria (gas phase, 298.15 K, ±1.5 kJ/mol)

tautomer A,tautomer B,ΔH (A to B) (kJ/mol),ΔG (A to B) (kJ/mol),B at equilibrium (%)
O=C(O)CC=CBr,OC(O)=CC=CBr,80,81,<1
O=C(O)CC=CCO,OCC=CC=C(O)O,77,83,<1
O=C(O)CC=CF,OC(O)=CC=CF,83,86,<1
O=C(O)CC=C[N+](=O)[O-],O=[N+]([O-])C=CC=C(O)O,70,72,<1
O=C(O)CC=C[N+](=O)[O-],O=C(O)CC=C=[N+]([O-])O,159,156,<1
O=CC=CCC(=O)O,O=CC=CC=C(O)O,72,73,<1
O=CC=CCC(=O)O,O=CCC=CC(=O)O,7,9,3
O=CC=CCC(=O)O,O=C(O)C=CC=CO,15,17,<1
O=CC=CN[N+](=O)[O-],O=[N+]([O-])N=CC=CO,37,35,<1
O=CC=CN[N+](=O)[O-],O=CCC=N[N+](=O)[O-],35,30,<1